Enthalpies of homolysis of CCCSCC(C)C (computed, gas phase, 298.15 K, from a machine-learned potential, ±0.5 kcal/mol)

bond	radicals formed	enthalpy of homolysis (kcal/mol)
C-H	[CH2]C(C)CSCCC + [H]	101.9
C-H	[CH2]CCSCC(C)C + [H]	101.3
C-H	C[CH]CSCC(C)C + [H]	97.1
C-H	CCCSC[C](C)C + [H]	95.2
C-H	CCCS[CH]C(C)C + [H]	92.8
C-H	CC[CH]SCC(C)C + [H]	92.7
C-C	[CH3] + [CH2]CSCC(C)C	88.5
C-C	C[CH]CSCCC + [CH3]	87.3
C-C	[CH2]C + [CH2]SCC(C)C	80.8
C-C	[CH2]SCCC + C[CH]C	80.1
C-S	CCC[S] + [CH2]C(C)C	73.5
C-S	[CH2]CC + CC(C)C[S]	73.0